**Reaction thermochemistry, calculated (gas phase, 298.15 K, ±2 to 5 kJ/mol)**

{"reaction": "trifluoromethylcyclopentane, FC(F)(F)C1CCCC1 + methane, C -> methylcyclopentane, CC1CCCC1 + fluoroform, FC(F)F", "type": "exchange of groups with methane", "heat_of_reaction_kj_per_mol": 42.0}
{"reaction": "trifluoromethylcyclopentane, FC(F)(F)C1CCCC1 + chlorine, ClCl -> FC(F)(F)C1CCCC1Cl + hydrogen chloride, Cl", "type": "chlorination of a saturated carbon", "heat_of_reaction_kj_per_mol": -127.7}
{"reaction": "trifluoromethylcyclopentane, FC(F)(F)C1CCCC1 + chlorine, ClCl -> FC(F)(F)C1(Cl)CCCC1 + hydrogen chloride, Cl", "type": "chlorination of a saturated carbon", "heat_of_reaction_kj_per_mol": -118.9}
{"reaction": "C=CN(C)CCC#N + methane, C -> C=CN(C)CC + acetonitrile, CC#N", "type": "exchange of groups with methane", "heat_of_reaction_kj_per_mol": 6.6}
{"reaction": "C=CN(C)CCC#N + methane, C -> C=CN(C)C + CCC#N", "type": "exchange of groups with methane", "heat_of_reaction_kj_per_mol": 15.6}
{"reaction": "C=CN(C)CCC#N + bromine, BrBr -> CN(CCC#N)C(Br)CBr", "type": "addition of bromine to the C=C bond", "heat_of_reaction_kj_per_mol": -117.2}
{"reaction": "C=CN(C)CCC#N + water, O -> CN(CCO)CCC#N", "type": "addition of water to the C=C bond", "heat_of_reaction_kj_per_mol": -16.1}
{"reaction": "C=CN(C)CCC#N + hydrogen bromide, Br -> CC(Br)N(C)CCC#N", "type": "addition of hydrogen bromide to the C=C bond", "heat_of_reaction_kj_per_mol": -80.8}
{"reaction": "C=CN(C)CCC#N + hydrogen chloride, Cl -> CN(CCCl)CCC#N", "type": "addition of hydrogen chloride to the C=C bond", "heat_of_reaction_kj_per_mol": -32.8}
{"reaction": "C=CN(C)CCC#N + hydrogen, [H][H] -> CCN(C)CCC#N", "type": "hydrogenation of the C=C bond", "heat_of_reaction_kj_per_mol": -101.3}
{"reaction": "C=CN(C)CCC#N + 1,3-butadiene, C=CC=C -> CN(CCC#N)C1CC=CCC1", "type": "Diels-Alder reaction with 1,3-butadiene", "heat_of_reaction_kj_per_mol": -138.6}
{"reaction": "O=C(Nc1ccccc1C(=O)NC1CCCCN1)c1ncno1 + methane, C -> Cc1ncno1 + O=CNc1ccccc1C(=O)NC1CCCCN1", "type": "exchange of groups with methane", "heat_of_reaction_kj_per_mol": -3.4}
{"reaction": "O=C(Nc1ccccc1C(=O)NC1CCCCN1)c1ncno1 + chlorine, ClCl -> O=C(Nc1cccc(Cl)c1C(=O)NC1CCCCN1)c1ncno1 + hydrogen chloride, Cl", "type": "chlorination of the aromatic ring", "heat_of_reaction_kj_per_mol": -108.7}
{"reaction": "O=C(Nc1ccccc1C(=O)NC1CCCCN1)c1ncno1 + nitric acid, O[N+](=O)[O-] -> O=C(Nc1ccc([N+](=O)[O-])cc1C(=O)NC1CCCCN1)c1ncno1 + water, O", "type": "nitration of the aromatic ring with nitric acid", "heat_of_reaction_kj_per_mol": -119.9}
{"reaction": "O=C(Nc1ccccc1C(=O)NC1CCCCN1)c1ncno1 + water, O -> Nc1ccccc1C(=O)NC1CCCCN1 + O=C(O)c1ncno1", "type": "hydrolysis of the C(=O)-N bond", "heat_of_reaction_kj_per_mol": 24.3}
{"reaction": "O=C(Nc1ccccc1C(=O)NC1CCCCN1)c1ncno1 + water, O -> NC1CCCCN1 + O=C(Nc1ccccc1C(=O)O)c1ncno1", "type": "hydrolysis of the C(=O)-N bond", "heat_of_reaction_kj_per_mol": 15.9}
{"reaction": "O=C(Nc1ccccc1C(=O)NC1CCCCN1)c1ncno1 + nitric acid, O[N+](=O)[O-] -> O=C(Nc1c(C(=O)NC2CCCCN2)cccc1[N+](=O)[O-])c1ncno1 + water, O", "type": "nitration of the aromatic ring with nitric acid", "heat_of_reaction_kj_per_mol": -101.1}
{"reaction": "O=C(Nc1ccccc1C(=O)NC1CCCCN1)c1ncno1 + chlorine, ClCl -> O=C(Nc1ccccc1C(=O)NC1NCCCC1Cl)c1ncno1 + hydrogen chloride, Cl", "type": "chlorination of a saturated carbon", "heat_of_reaction_kj_per_mol": -136.4}
{"reaction": "O=C(Nc1ccccc1C(=O)NC1CCCCN1)c1ncno1 + chlorine, ClCl -> O=C(Nc1cc(Cl)ccc1C(=O)NC1CCCCN1)c1ncno1 + hydrogen chloride, Cl", "type": "chlorination of the aromatic ring", "heat_of_reaction_kj_per_mol": -123.4}
{"reaction": "CC(C)CC(=O)c1cccc(S)c1 + nitric acid, O[N+](=O)[O-] -> CC(C)CC(=O)c1cccc(S)c1[N+](=O)[O-] + water, O", "type": "nitration of the aromatic ring with nitric acid", "heat_of_reaction_kj_per_mol": -94.0}
{"reaction": "CC(C)CC(=O)c1cccc(S)c1 + methane, C -> CC(C)CC=O + Cc1cccc(S)c1", "type": "exchange of groups with methane", "heat_of_reaction_kj_per_mol": 42.5}
{"reaction": "CC(C)CC(=O)c1cccc(S)c1 + nitric acid, O[N+](=O)[O-] -> CC(C)CC(=O)c1ccc([N+](=O)[O-])c(S)c1 + water, O", "type": "nitration of the aromatic ring with nitric acid", "heat_of_reaction_kj_per_mol": -109.3}
{"reaction": "CC(C)CC(=O)c1cccc(S)c1 + chlorine, ClCl -> CC(C)CC(=O)c1ccc(Cl)c(S)c1 + hydrogen chloride, Cl", "type": "chlorination of the aromatic ring", "heat_of_reaction_kj_per_mol": -121.4}
{"reaction": "CC(C)CC(=O)c1cccc(S)c1 + methanol, CO -> COC(O)(CC(C)C)c1cccc(S)c1", "type": "addition of methanol to the carbonyl group", "heat_of_reaction_kj_per_mol": -25.6}
{"reaction": "CC(C)CC(=O)c1cccc(S)c1 + hydrogen, [H][H] -> CC(C)CC(O)c1cccc(S)c1", "type": "hydrogenation of the C=O bond", "heat_of_reaction_kj_per_mol": -51.6}
{"reaction": "CC(C)CC(=O)c1cccc(S)c1 + chlorine, ClCl -> CC(C)(Cl)CC(=O)c1cccc(S)c1 + hydrogen chloride, Cl", "type": "chlorination of a saturated carbon", "heat_of_reaction_kj_per_mol": -135.4}
{"reaction": "CC(C)CC(=O)c1cccc(S)c1 + methylamine, CN -> CN=C(CC(C)C)c1cccc(S)c1 + water, O", "type": "imine formation with methylamine", "heat_of_reaction_kj_per_mol": 1.7}
{"reaction": "O=S1(=O)CCC=C1C1CC1 + chlorine, ClCl -> O=S1(=O)CCC=C1C1CC1Cl + hydrogen chloride, Cl", "type": "chlorination of a saturated carbon", "heat_of_reaction_kj_per_mol": -118.9}
{"reaction": "O=S1(=O)CCC=C1C1CC1 + hydrogen, [H][H] -> CC(C)C1=CCCS1(=O)=O", "type": "opening of the three-membered ring with hydrogen", "heat_of_reaction_kj_per_mol": -157.5}
{"reaction": "O=S1(=O)CCC=C1C1CC1 + hydrogen, [H][H] -> O=S1(=O)CCCC1C1CC1", "type": "hydrogenation of the C=C bond", "heat_of_reaction_kj_per_mol": -115.3}
{"reaction": "O=S1(=O)CCC=C1C1CC1 + hydrogen bromide, Br -> O=S1(=O)CCC(Br)C1C1CC1", "type": "addition of hydrogen bromide to the C=C bond", "heat_of_reaction_kj_per_mol": -61.1}
{"reaction": "O=S1(=O)CCC=C1C1CC1 + chlorine, ClCl -> O=S1(=O)CCC=C1C1(Cl)CC1 + hydrogen chloride, Cl", "type": "chlorination of a saturated carbon", "heat_of_reaction_kj_per_mol": -108.8}
{"reaction": "O=S1(=O)CCC=C1C1CC1 + hydrogen chloride, Cl -> O=S1(=O)CCCC1(Cl)C1CC1", "type": "addition of hydrogen chloride to the C=C bond", "heat_of_reaction_kj_per_mol": -46.6}
{"reaction": "O=S1(=O)CCC=C1C1CC1 + hydrogen chloride, Cl -> O=S1(=O)CCC(Cl)C1C1CC1", "type": "addition of hydrogen chloride to the C=C bond", "heat_of_reaction_kj_per_mol": -52.5}
{"reaction": "O=S1(=O)CCC=C1C1CC1 + water, O -> O=S1(=O)CCC(O)C1C1CC1", "type": "addition of water to the C=C bond", "heat_of_reaction_kj_per_mol": -37.1}
{"reaction": "CSc1c(C#N)ccnc1Cc1cnsc1C(F)(F)F + nitric acid, O[N+](=O)[O-] -> CSc1c(Cc2cnsc2C(F)(F)F)ncc([N+](=O)[O-])c1C#N + water, O", "type": "nitration of the aromatic ring with nitric acid", "heat_of_reaction_kj_per_mol": -85.8}
{"reaction": "CSc1c(C#N)ccnc1Cc1cnsc1C(F)(F)F + methane, C -> hydrogen cyanide, C#N + CSc1c(C)ccnc1Cc1cnsc1C(F)(F)F", "type": "exchange of groups with methane", "heat_of_reaction_kj_per_mol": 21.7}
{"reaction": "CSc1c(C#N)ccnc1Cc1cnsc1C(F)(F)F + methane, C -> CSc1c(C#N)ccnc1Cc1cnsc1C + fluoroform, FC(F)F", "type": "exchange of groups with methane", "heat_of_reaction_kj_per_mol": -0.5}
{"reaction": "CSc1c(C#N)ccnc1Cc1cnsc1C(F)(F)F + nitric acid, O[N+](=O)[O-] -> CSc1c(C#N)ccnc1Cc1c([N+](=O)[O-])nsc1C(F)(F)F + water, O", "type": "nitration of the aromatic ring with nitric acid", "heat_of_reaction_kj_per_mol": -104.0}
{"reaction": "CSc1c(C#N)ccnc1Cc1cnsc1C(F)(F)F + water, O -> CSc1c(C(N)=O)ccnc1Cc1cnsc1C(F)(F)F", "type": "addition of water to the C≡N bond", "heat_of_reaction_kj_per_mol": -78.1}
{"reaction": "CSc1c(C#N)ccnc1Cc1cnsc1C(F)(F)F + chlorine, ClCl -> CSc1c(C#N)ccnc1Cc1c(Cl)nsc1C(F)(F)F + hydrogen chloride, Cl", "type": "chlorination of the aromatic ring", "heat_of_reaction_kj_per_mol": -119.4}
{"reaction": "CSc1c(C#N)ccnc1Cc1cnsc1C(F)(F)F + hydrogen peroxide, OO -> CS(=O)c1c(C#N)ccnc1Cc1cnsc1C(F)(F)F + water, O", "type": "oxidation of the sulfur atom with hydrogen peroxide", "heat_of_reaction_kj_per_mol": -200.1}
{"reaction": "CSc1c(C#N)ccnc1Cc1cnsc1C(F)(F)F + chlorine, ClCl -> CSc1c(C#N)ccnc1C(Cl)c1cnsc1C(F)(F)F + hydrogen chloride, Cl", "type": "chlorination of a saturated carbon", "heat_of_reaction_kj_per_mol": -107.5}
{"reaction": "CN(CBr)C(=O)CBr + methane, C -> bromomethane, CBr + CC(=O)N(C)CBr", "type": "exchange of groups with methane", "heat_of_reaction_kj_per_mol": -2.9}
{"reaction": "CN(CBr)C(=O)CBr + chlorine, ClCl -> CN(CBr)C(=O)C(Cl)Br + hydrogen chloride, Cl", "type": "chlorination of a saturated carbon", "heat_of_reaction_kj_per_mol": -97.3}
{"reaction": "CN(CBr)C(=O)CBr + ammonia, N -> CN(CN)C(=O)CBr + hydrogen bromide, Br", "type": "exchange of bromine for amino", "heat_of_reaction_kj_per_mol": 11.5}
{"reaction": "CN(CBr)C(=O)CBr + hydrogen chloride, Cl -> CN(CCl)C(=O)CBr + hydrogen bromide, Br", "type": "exchange of bromine for chlorine", "heat_of_reaction_kj_per_mol": 6.1}
{"reaction": "CN(CBr)C(=O)CBr + methane, C -> bromoethane, CCBr + CN(C=O)CBr", "type": "exchange of groups with methane", "heat_of_reaction_kj_per_mol": 11.8}
{"reaction": "CN(CBr)C(=O)CBr + water, O -> CNCBr + O=C(O)CBr", "type": "hydrolysis of the C(=O)-N bond", "heat_of_reaction_kj_per_mol": 13.6}
{"reaction": "CN(CBr)C(=O)CBr + chlorine, ClCl -> CN(C(=O)CBr)C(Cl)Br + hydrogen chloride, Cl", "type": "chlorination of a saturated carbon", "heat_of_reaction_kj_per_mol": -104.0}
{"reaction": "CN(CBr)C(=O)CBr + ammonia, N -> CN(CBr)C(=O)CN + hydrogen bromide, Br", "type": "exchange of bromine for amino", "heat_of_reaction_kj_per_mol": 4.2}
{"reaction": "CC(=O)Oc1cccc2cc(C(C)(C)C)[nH]c12 + chlorine, ClCl -> CC(=O)Oc1c(Cl)ccc2cc(C(C)(C)C)[nH]c12 + hydrogen chloride, Cl", "type": "chlorination of the aromatic ring", "heat_of_reaction_kj_per_mol": -113.8}
{"reaction": "CC(=O)Oc1cccc2cc(C(C)(C)C)[nH]c12 + chlorine, ClCl -> CC(=O)Oc1cc(Cl)cc2cc(C(C)(C)C)[nH]c12 + hydrogen chloride, Cl", "type": "chlorination of the aromatic ring", "heat_of_reaction_kj_per_mol": -122.0}
{"reaction": "CC(=O)Oc1cccc2cc(C(C)(C)C)[nH]c12 + methane, C -> CC(=O)Oc1cccc2cc(C)[nH]c12 + isobutane, CC(C)C", "type": "exchange of groups with methane", "heat_of_reaction_kj_per_mol": 19.0}
{"reaction": "CC(=O)Oc1cccc2cc(C(C)(C)C)[nH]c12 + chlorine, ClCl -> CC(C)(C)c1cc2cccc(OC(=O)CCl)c2[nH]1 + hydrogen chloride, Cl", "type": "chlorination of a saturated carbon", "heat_of_reaction_kj_per_mol": -95.5}
{"reaction": "CC(=O)Oc1cccc2cc(C(C)(C)C)[nH]c12 + methane, C -> ethane, CC + CC(C)(C)c1cc2cccc(OC=O)c2[nH]1", "type": "exchange of groups with methane", "heat_of_reaction_kj_per_mol": 47.7}
{"reaction": "CC(=O)Oc1cccc2cc(C(C)(C)C)[nH]c12 + chlorine, ClCl -> CC(=O)Oc1cccc2cc(C(C)(C)CCl)[nH]c12 + hydrogen chloride, Cl", "type": "chlorination of a saturated carbon", "heat_of_reaction_kj_per_mol": -117.8}
{"reaction": "CC(=O)Oc1cccc2cc(C(C)(C)C)[nH]c12 + nitric acid, O[N+](=O)[O-] -> CC(=O)Oc1cc([N+](=O)[O-])cc2cc(C(C)(C)C)[nH]c12 + water, O", "type": "nitration of the aromatic ring with nitric acid", "heat_of_reaction_kj_per_mol": -135.0}
{"reaction": "CC(=O)Oc1cccc2cc(C(C)(C)C)[nH]c12 + water, O -> acetic acid, CC(=O)O + CC(C)(C)c1cc2cccc(O)c2[nH]1", "type": "hydrolysis of the C(=O)-O bond", "heat_of_reaction_kj_per_mol": -4.2}